Acidities of O=CCNC(=O)NCS (calculated, gas phase, 298.15 K, from a machine-learned potential, ±2 kJ/mol)

ion formed: atom; deprotonation enthalpy (kJ/mol)
- O=CCNC(=O)NC[S-]: S; 1427.4
- O=C[CH-]NC(=O)NCS: C; 1431.7
- O=CC[N-]C(=O)NCS: N; 1446.5
- O=CCNC(=O)[N-]CS: N; 1461.1